## Dissociation curves of CN(C)N=O and chlorobenzene, Clc1ccccc1, H···Cl (calculated, gas phase, molecules kept rigid in the shapes that they have in contact, zero with the same shapes far apart, from a machine-learned potential, ±0.1 kcal/mol)

distance (Å): interaction energy (kcal/mol)
2.52: -2.6
2.72: -5.0
2.92: -5.6
3.12: -5.2
3.32: -4.6
3.62: -3.6
3.92: -2.8
4.42: -1.8
4.92: -1.2
5.92: -0.6
6.92: -0.3
8.92: -0.1